## Conformers (calculated, gas phase, atoms numbered as in the SMILES, hydrogens last, machine-learned potential, ±0.1 kcal/mol)

### CS(=O)(=O)[C@H]1CN[C@H]2N[C@H](C(=O)O)C[C@@H]21

conformer: shape | relative energy (kcal/mol)
1: C1-S2-C5-C6 66°; N9-C10-C11-O12 -7°; C10-C11-O13-H26 179° | 0.00
2: C1-S2-C5-C6 -179°; N9-C10-C11-O12 -6°; C10-C11-O13-H26 179° | 0.23
3: C1-S2-C5-C6 177°; N9-C10-C11-O12 -167°; C10-C11-O13-H26 -3°; hydrogen bond O13-H···N9 1.90 Å | 0.52
4: C1-S2-C5-C6 -62°; N9-C10-C11-O12 -8°; C10-C11-O13-H26 179° | 1.79
5: C1-S2-C5-C6 -63°; N9-C10-C11-O12 -169°; C10-C11-O13-H26 -2°; hydrogen bond O13-H···N9 1.91 Å | 2.20

### CS(=O)(=O)[C@H]1CN[C@H]2N[C@@H](C(=O)O)C[C@@H]21

1: C1-S2-C5-C6 67°; N9-C10-C11-O12 -178°; C10-C11-O13-H26 1°; hydrogen bond O13-H···N9 1.91 Å | 0.00
2: C1-S2-C5-C6 -65°; N9-C10-C11-O12 -179°; C10-C11-O13-H26 -1°; hydrogen bond O13-H···N9 1.89 Å | 1.11
3: C1-S2-C5-C6 -171°; N9-C10-C11-O12 110°; C10-C11-O13-H26 176° | 1.17
4: C1-S2-C5-C6 -63°; N9-C10-C11-O12 21°; C10-C11-O13-H26 -177°; hydrogen bond N9-H···O12 2.22 Å | 1.65
5: C1-S2-C5-C6 64°; N9-C10-C11-O12 -175°; C10-C11-O13-H26 -1°; hydrogen bond O13-H···N9 1.90 Å | 1.75

### CS(=O)(=O)[C@H]1CN[C@@H]2N[C@H](C(=O)O)C[C@@H]21

1: C1-S2-C5-C6 69°; N9-C10-C11-O12 161°; C10-C11-O13-H26 -4°; hydrogen bond O13-H···N7 1.84 Å; hydrogen bond O13-H···N9 2.28 Å | 0.00
2: C1-S2-C5-C6 173°; N9-C10-C11-O12 162°; C10-C11-O13-H26 -6°; hydrogen bond O13-H···N7 1.83 Å; hydrogen bond O13-H···N9 2.30 Å | 0.04
3: C1-S2-C5-C6 65°; N9-C10-C11-O12 -127°; C10-C11-O13-H26 179° | 2.28
4: C1-S2-C5-C6 173°; N9-C10-C11-O12 -130°; C10-C11-O13-H26 179° | 2.36

### CS(=O)(=O)[C@H]1CN[C@@H]2N[C@@H](C(=O)O)C[C@H]21

1: C1-S2-C5-C6 172°; N9-C10-C11-O12 2°; C10-C11-O13-H26 -180°; hydrogen bond N9-H···O12 2.27 Å | 0.00
2: C1-S2-C5-C6 62°; N9-C10-C11-O12 4°; C10-C11-O13-H26 -179°; hydrogen bond N9-H···O12 2.27 Å | 0.01
3: C1-S2-C5-C6 171°; N9-C10-C11-O12 3°; C10-C11-O13-H26 -180°; hydrogen bond N9-H···O12 2.26 Å | 1.09
4: C1-S2-C5-C6 -59°; N9-C10-C11-O12 10°; C10-C11-O13-H26 -178° | 1.75
5: C1-S2-C5-C6 173°; N9-C10-C11-O12 -169°; C10-C11-O13-H26 178° | 1.75

### CS(=O)(=O)[C@H]1CN[C@H]2N[C@@H]2CC[C@H]1B(O)O

1: C1-S2-C5-C6 64°; C12-C13-B14-O15 174°; C13-B14-O15-H32 3°; C13-B14-O16-H33 -174°; hydrogen bond O15-H···O4 1.84 Å | 0.00
2: C1-S2-C5-C6 80°; C12-C13-B14-O15 45°; C13-B14-O15-H32 180°; C13-B14-O16-H33 -7° | 4.65
3: C1-S2-C5-C6 -60°; C12-C13-B14-O15 157°; C13-B14-O15-H32 178°; C13-B14-O16-H33 -175° | 8.59
4: C1-S2-C5-C6 -77°; C12-C13-B14-O15 20°; C13-B14-O15-H32 179°; C13-B14-O16-H33 -172° | 9.13
5: C1-S2-C5-C6 162°; C12-C13-B14-O15 -83°; C13-B14-O15-H32 178°; C13-B14-O16-H33 177° | 9.78

### CS(=O)(=O)[C@H]1CN[C@H]2N[C@@H]2CC[C@@H]1B(O)O

1: C1-S2-C5-C6 -60°; C12-C13-B14-O15 -33°; C13-B14-O15-H32 -19°; C13-B14-O16-H33 -177° | 0.00
2: C1-S2-C5-C6 -60°; C12-C13-B14-O15 -36°; C13-B14-O15-H32 -175°; C13-B14-O16-H33 -179° | 1.71
3: C1-S2-C5-C6 -63°; C12-C13-B14-O15 -37°; C13-B14-O15-H32 -22°; C13-B14-O16-H33 -177° | 2.95
4: C1-S2-C5-C6 67°; C12-C13-B14-O15 -111°; C13-B14-O15-H32 -179°; C13-B14-O16-H33 -179° | 3.16